Distorted molecules: computed positions (Å) and forces (eV/Å, ±0.009); atoms in the order of the SMILES, hydrogens last

COC(=O)COC(=O)/C=C/F

Energy above the relaxed shape: 6.48 eV

18
positions, forces
C -1.82 1.30 -2.84 0.28 -4.96 -5.43
O -1.54 1.70 -1.64 3.61 -0.44 4.02
C -0.41 0.99 -1.04 -2.41 -0.59 0.81
O 0.08 -0.02 -1.47 -0.42 1.71 -0.39
C -0.21 1.48 0.48 2.13 3.25 -7.51
O 0.85 0.85 0.85 3.65 -4.75 4.46
C 0.48 -0.66 1.41 8.39 5.18 -2.41
O -0.52 -1.10 1.11 -4.86 -2.12 -0.04
C 1.94 -1.25 1.75 -15.53 -7.25 -1.01
C 1.47 -2.44 2.22 4.07 -2.20 2.70
F 2.60 -3.16 2.83 -2.51 0.49 -1.02
H -2.06 -0.11 -2.98 0.69 4.07 0.60
H -2.72 1.76 -3.11 -1.31 0.46 -0.70
H -1.02 1.49 -3.68 -1.28 -0.34 1.75
H 0.09 2.54 0.24 -1.09 -0.38 1.32
H -1.03 1.19 0.92 -4.67 -0.37 2.57
H 2.63 -0.70 1.90 8.69 6.12 1.53
H 0.46 -3.07 2.45 2.55 2.11 -1.24

CC(C)[C@H](c1ccccc1)C(F)(F)F

Energy above the relaxed shape: 0.51 eV

27
positions, forces
C 1.01 0.82 -2.78 -1.73 0.45 0.70
C 0.13 0.38 -1.60 -0.84 1.20 0.06
C -0.60 -0.92 -1.89 1.47 0.78 -3.61
C 0.87 0.24 -0.29 1.50 -2.84 0.24
C -0.04 -0.17 0.86 0.35 0.53 -0.58
C 0.14 -1.39 1.49 -0.76 -1.26 1.65
C -0.73 -1.79 2.57 0.91 0.80 -1.57
C -1.75 -0.95 2.96 -0.73 0.77 -0.01
C -1.95 0.28 2.32 1.94 0.10 -1.71
C -1.07 0.68 1.24 -1.58 -1.50 2.48
C 1.74 1.38 0.10 -0.06 1.44 -0.22
F 2.83 1.51 -0.69 -0.60 0.10 0.12
F 2.19 1.31 1.33 0.14 -0.18 0.49
F 1.02 2.55 0.02 0.70 -0.43 -0.18
H 0.37 0.84 -3.66 0.12 -0.08 -0.21
H 1.40 1.82 -2.63 0.20 0.11 0.04
H 1.78 0.12 -2.89 1.21 -0.83 -0.42
H -0.63 1.18 -1.41 0.30 -0.46 -0.31
H -1.25 -1.24 -1.19 -1.75 -0.74 2.27
H -1.18 -0.78 -2.84 0.54 -0.20 0.78
H 0.14 -1.71 -2.09 -0.17 0.12 0.06
H 1.61 -0.64 -0.42 -0.91 1.23 0.20
H 0.94 -2.10 1.24 -0.33 0.59 -0.15
H -0.61 -2.74 3.03 0.20 -0.36 0.19
H -2.44 -1.21 3.75 0.17 -0.22 0.04
H -2.73 0.95 2.61 -0.29 0.12 0.17
H -1.23 1.63 0.80 0.01 0.76 -0.54

C=C[C@H](C[C@@H](C=C)[S@](C)=O)C(=C)C

Energy above the relaxed shape: 10.92 eV

31
positions, forces
C 1.72 0.02 3.22 0.31 3.03 -6.42
C 1.88 0.69 1.97 6.88 -0.19 8.38
C 1.03 0.69 0.98 -6.16 0.57 -9.10
C -0.31 -0.17 1.15 6.94 -3.92 -12.24
C -1.29 0.04 -0.23 7.34 -8.57 2.70
C -1.95 -1.49 0.04 -0.08 5.40 -2.23
C -2.16 -2.24 -0.99 -1.05 -3.77 -1.92
S -2.20 1.31 -0.04 -5.12 4.56 2.41
C -2.77 1.24 -1.62 0.50 7.07 -4.53
O -1.55 2.64 0.05 1.08 -0.27 0.15
C 1.82 0.29 -0.49 -2.29 -4.09 3.53
C 2.11 1.05 -1.49 -9.46 5.44 9.32
C 2.06 -1.32 -0.43 11.94 9.60 -2.08
H 0.87 -0.57 3.19 -0.97 -1.25 1.43
H 2.56 0.25 3.76 1.45 -0.46 2.69
H 2.91 1.33 1.85 -2.53 -1.39 0.23
H 0.55 1.70 0.80 0.97 -0.58 0.01
H -0.62 0.09 1.94 -5.63 4.10 10.91
H -0.02 -1.27 1.32 -0.52 1.47 -0.79
H -0.58 0.05 -1.11 -0.82 -0.15 0.85
H -2.60 -1.35 0.83 -0.98 -0.67 2.15
H -2.80 -3.19 -1.02 0.93 1.39 0.66
H -1.66 -2.12 -1.93 0.29 0.45 -0.23
H -1.90 1.51 -2.40 -1.40 -0.88 1.80
H -3.50 2.18 -1.90 1.50 -2.19 1.23
H -3.25 0.43 -1.93 -1.86 -3.74 -0.91
H 1.48 2.23 -1.30 2.19 -3.10 -0.57
H 2.68 1.14 -2.18 7.12 -0.20 -9.15
H 2.88 -1.30 -1.48 -2.45 -0.72 2.44
H 2.94 -1.31 0.27 -1.82 -1.60 0.23
H 1.36 -1.89 -0.65 -6.27 -5.36 -0.95

C/C(F)=C\CC#N

Energy above the relaxed shape: 2.05 eV

13
positions, forces
C 1.03 -1.09 1.17 -0.20 -1.30 -2.29
C 0.45 -1.09 -0.31 -1.77 -0.02 1.56
F 0.38 -2.45 -0.77 0.31 2.90 0.34
C -0.26 -0.07 -0.94 2.68 -8.23 -1.55
C -0.35 1.22 -0.46 2.68 6.72 0.83
C -1.70 1.67 -0.28 -9.20 3.35 2.19
N -2.88 2.08 -0.04 8.22 -2.91 -1.77
H 0.60 -1.89 1.78 -1.21 0.55 0.02
H 1.07 -0.12 1.62 -0.08 0.10 0.16
H 1.99 -1.58 1.14 1.06 0.60 -0.44
H -0.59 -0.44 -1.97 -0.03 1.12 1.45
H 0.13 1.99 -1.21 -1.02 -1.32 0.83
H 0.30 1.59 0.46 -1.42 -1.55 -1.33